**Computed reaction thermochemistry (isolated molecules, 298.15 K, machine-learned potential, ±1.1 kcal/mol)**

reaction,type,ΔH (kcal/mol),Gibbs energy of reaction (kcal/mol)
O=S1CCCCC1COc1ccc(NS(=O)(=O)c2ccncn2)cc1 + O → O=S(=O)(Nc1ccc(OCC2CCCCS2)cc1)c1ccncn1 + OO,reverse of the oxidation of the sulfur atom with hydrogen peroxide,50.3,48.7
O=S(=O)(Nc1ccc(OCC2(Cl)CCCCS2)cc1)c1ccncn1 + Cl → O=S(=O)(Nc1ccc(OCC2CCCCS2)cc1)c1ccncn1 + ClCl,reverse of the chlorination of a saturated carbon,30.2,29.0
O=[N+]([O-])c1cc(NS(=O)(=O)c2ccccc2)cc2nc[nH]c12 + O → O=S(=O)(Nc1ccc2[nH]cnc2c1)c1ccccc1 + O[N+](=O)[O-],reverse of the nitration of the aromatic ring with nitric acid,31.9,30.0
O=S(=O)(Nc1ccc2[nH]cnc2c1Cl)c1ccccc1 + Cl → O=S(=O)(Nc1ccc2[nH]cnc2c1)c1ccccc1 + ClCl,reverse of the chlorination of the aromatic ring,29.1,28.3
O=S(=O)(Nc1cc2ccccc2cc1Cl)c1ccccc1 + Cl → O=S(=O)(Nc1ccc2ccccc2c1)c1ccccc1 + ClCl,reverse of the chlorination of the aromatic ring,29.8,29.1
O=S(=O)(Nc1ccc2cccc(Cl)c2c1)c1ccccc1 + Cl → O=S(=O)(Nc1ccc2ccccc2c1)c1ccccc1 + ClCl,reverse of the chlorination of the aromatic ring,29.4,28.6
O=S(=O)(Nc1ccc2cccnc2c1)C1CCC(Cl)CC1 + Cl → O=S(=O)(Nc1ccc2cccnc2c1)C1CCCCC1 + ClCl,reverse of the chlorination of a saturated carbon,30.9,30.1
O=[N+]([O-])c1ccc2ccc(NS(=O)(=O)C3CCCCC3)cc2n1 + O → O=S(=O)(Nc1ccc2cccnc2c1)C1CCCCC1 + O[N+](=O)[O-],reverse of the nitration of the aromatic ring with nitric acid,28.7,27.1
O=[N+]([O-])c1ccc(S(=O)(=O)Nc2cccc3c2CCNC3)cc1 + O → O=S(=O)(Nc1cccc2c1CCNC2)c1ccccc1 + O[N+](=O)[O-],reverse of the nitration of the aromatic ring with nitric acid,28.9,27.2
O=S(=O)(Nc1c(Cl)ccc2c1CCNC2)c1ccccc1 + Cl → O=S(=O)(Nc1cccc2c1CCNC2)c1ccccc1 + ClCl,reverse of the chlorination of the aromatic ring,28.3,27.7
O=S(=O)(Nc1ccc(Cl)c2c1CNCO2)c1cccnc1 + Cl → O=S(=O)(Nc1cccc2c1CNCO2)c1cccnc1 + ClCl,reverse of the chlorination of the aromatic ring,27.5,26.9
O=S(=O)(Nc1cccc2c1CNCO2)c1ccc(Cl)nc1 + Cl → O=S(=O)(Nc1cccc2c1CNCO2)c1cccnc1 + ClCl,reverse of the chlorination of the aromatic ring,30.2,29.3
O=[N+]([O-])c1cccc2c1ccc1c(NS(=O)(=O)C3CNCS3)cccc12 + O → O=S(=O)(Nc1cccc2c1ccc1ccccc12)C1CNCS1 + O[N+](=O)[O-],reverse of the nitration of the aromatic ring with nitric acid,26.7,25.3
O=S(=O)(Nc1cccc2c1ccc1cc(Cl)ccc12)C1CNCS1 + Cl → O=S(=O)(Nc1cccc2c1ccc1ccccc12)C1CNCS1 + ClCl,reverse of the chlorination of the aromatic ring,29.9,29.5
O=[N+]([O-])c1ccc(NS(=O)(=O)C23CCCCC2CSC3)cc1 + O → O=S(=O)(Nc1ccccc1)C12CCCCC1CSC2 + O[N+](=O)[O-],reverse of the nitration of the aromatic ring with nitric acid,30.1,28.3
O=S(=O)(Nc1ccc(Cl)cc1)C12CCCCC1CSC2 + Cl → O=S(=O)(Nc1ccccc1)C12CCCCC1CSC2 + ClCl,reverse of the chlorination of the aromatic ring,28.7,28.0
C=NO + Cc1cccc(S(=O)(=O)Nc2ccccc2)c1 → O=S(=O)(Nc1ccccc1)c1cccc(C=NO)c1 + C,reverse of the exchange of groups with methane,-7.8,-5.2
O=S(=O)(Nc1ccccc1)c1cc(C=NO)ccc1Cl + Cl → O=S(=O)(Nc1ccccc1)c1cccc(C=NO)c1 + ClCl,reverse of the chlorination of the aromatic ring,26.6,25.7
O=[N+]([O-])c1cccc(NS(=O)(=O)c2cccc(O)n2)c1 + O → O=S(=O)(Nc1ccccc1)c1cccc(O)n1 + O[N+](=O)[O-],reverse of the nitration of the aromatic ring with nitric acid,30.0,28.2
O=S(=O)(Nc1cccc(Cl)c1)c1cccc(O)n1 + Cl → O=S(=O)(Nc1ccccc1)c1cccc(O)n1 + ClCl,reverse of the chlorination of the aromatic ring,29.1,28.3
O=S(=O)(Nc1ccccc1)c1nnc(Cl)c2ncsc12 + Cl → O=S(=O)(Nc1ccccc1)c1nncc2ncsc12 + ClCl,reverse of the chlorination of the aromatic ring,27.6,26.9
O=[N+]([O-])c1ccc(NS(=O)(=O)c2nncc3ncsc23)cc1 + O → O=S(=O)(Nc1ccccc1)c1nncc2ncsc12 + O[N+](=O)[O-],reverse of the nitration of the aromatic ring with nitric acid,29.7,28.0